# Vibrations, computed (gas phase, harmonic)

## c1cc(CO[C@H]2CCC[C@@H]3CCO[C@H]32)c2conc2n1, C15H18N2O3

Vibrational wavenumbers, cm⁻¹: 21, 42, 52, 98, 113, 139, 157, 201, 210, 226, 234, 278, 301, 332, 346, 388, 416, 455, 486, 514, 549, 557, 591, 599, 612, 632, 669, 694, 714, 786, 816, 833, 834, 848, 865, 879, 887, 897, 927, 928, 938, 946, 984, 991, 1002, 1012, 1024, 1064, 1067, 1081, 1101, 1106, 1116, 1137, 1149, 1150, 1169, 1207, 1213, 1237, 1254, 1267, 1272, 1282, 1302, 1310, 1325, 1338, 1350, 1370, 1372, 1375, 1383, 1386, 1396, 1404, 1409, 1419, 1429, 1441, 1457, 1482, 1488, 1492, 1501, 1504, 1534, 1553, 1630, 1669, 2944, 3011, 3017, 3020, 3040, 3042, 3042, 3043, 3053, 3081, 3089, 3091, 3092, 3099, 3119, 3158, 3196, 3280
Zero-point energy: 835 kJ/mol
Entropy at 298.15 K (vibrations below 60 cm^-1 counted as 60): 528.7 J/(mol K)
Rotational constants (GHz): 0.559, 0.292, 0.269

## c1cc(COCOc2ccnnc2)cnn1, C10H10N4O2

Vibrational wavenumbers, cm⁻¹: 36, 53, 56, 72, 91, 168, 212, 238, 282, 328, 366, 374, 390, 439, 490, 524, 538, 610, 656, 676, 686, 757, 768, 826, 833, 862, 873, 914, 944, 960, 989, 995, 1003, 1017, 1023, 1056, 1067, 1073, 1107, 1122, 1138, 1171, 1180, 1188, 1253, 1274, 1306, 1312, 1318, 1340, 1384, 1394, 1414, 1447, 1486, 1498, 1499, 1528, 1600, 1602, 1627, 1634, 3032, 3058, 3110, 3122, 3173, 3190, 3199, 3205, 3215, 3218
Zero-point energy: 524 kJ/mol
Entropy at 298.15 K (vibrations below 60 cm^-1 counted as 60): 477.7 J/(mol K)
Rotational constants (GHz): 0.707, 0.629, 0.432

## c1cc(COc2ccncn2)c2cnncc2c1, C13H10N4O

Vibrational wavenumbers, cm⁻¹: 22, 39, 57, 104, 144, 167, 185, 226, 299, 326, 387, 405, 426, 451, 478, 504, 519, 558, 570, 603, 636, 678, 695, 763, 779, 789, 816, 829, 848, 851, 904, 920, 940, 956, 964, 981, 1000, 1002, 1006, 1019, 1036, 1081, 1090, 1107, 1183, 1188, 1228, 1253, 1269, 1286, 1302, 1324, 1338, 1342, 1350, 1401, 1417, 1431, 1462, 1476, 1493, 1506, 1518, 1605, 1613, 1634, 1639, 1664, 3086, 3144, 3164, 3184, 3186, 3187, 3190, 3193, 3207, 3228
Zero-point energy: 561 kJ/mol
Entropy at 298.15 K (vibrations below 60 cm^-1 counted as 60): 483.5 J/(mol K)
Rotational constants (GHz): 0.813, 0.277, 0.242

## c1cc(COc2cnco2)ccn1, C9H8N2O2

Vibrational wavenumbers, cm⁻¹: 28, 42, 51, 164, 187, 269, 306, 365, 381, 478, 519, 633, 655, 674, 678, 681, 744, 781, 808, 815, 838, 889, 925, 980, 989, 1006, 1008, 1044, 1081, 1090, 1109, 1115, 1133, 1234, 1246, 1258, 1262, 1280, 1314, 1358, 1390, 1410, 1447, 1497, 1532, 1570, 1615, 1649, 1658, 3044, 3119, 3171, 3178, 3188, 3204, 3287, 3293
Zero-point energy: 423 kJ/mol
Entropy at 298.15 K (vibrations below 60 cm^-1 counted as 60): 423.7 J/(mol K)
Rotational constants (GHz): 1.804, 0.476, 0.456

## c1cc(COc2nnon2)cnn1, C6H5N5O2

Vibrational wavenumbers, cm⁻¹: 20, 38, 85, 112, 197, 206, 305, 353, 374, 456, 518, 589, 644, 679, 752, 758, 760, 797, 848, 869, 934, 948, 997, 1004, 1039, 1049, 1065, 1077, 1112, 1125, 1178, 1261, 1279, 1318, 1338, 1379, 1433, 1485, 1496, 1508, 1600, 1636, 1646, 3047, 3093, 3170, 3196, 3225
Zero-point energy: 323 kJ/mol
Entropy at 298.15 K (vibrations below 60 cm^-1 counted as 60): 424.0 J/(mol K)
Rotational constants (GHz): 3.525, 0.334, 0.306

## c1cc(CS[C@H]2C[C@H]3CS[C@H]3CO2)c[nH]1, C11H15NOS2

Vibrational wavenumbers, cm⁻¹: 28, 30, 52, 66, 107, 124, 176, 199, 272, 301, 312, 344, 372, 425, 431, 484, 502, 599, 618, 627, 640, 695, 714, 716, 734, 766, 790, 798, 838, 866, 871, 883, 905, 908, 978, 979, 1001, 1012, 1051, 1068, 1080, 1088, 1096, 1125, 1148, 1160, 1173, 1182, 1225, 1246, 1255, 1263, 1285, 1301, 1303, 1316, 1328, 1353, 1377, 1387, 1403, 1426, 1471, 1476, 1489, 1494, 1524, 1525, 1610, 3031, 3038, 3064, 3068, 3072, 3086, 3089, 3106, 3123, 3124, 3132, 3243, 3262, 3274, 3694
Zero-point energy: 651 kJ/mol
Entropy at 298.15 K (vibrations below 60 cm^-1 counted as 60): 499.1 J/(mol K)
Rotational constants (GHz): 1.267, 0.227, 0.219